Bonds broken and formed, computed (gas phase, 298.15 K, bond dissociation enthalpies in kJ/mol, from a machine-learned potential, ±1.9 kJ/mol)

CCC(C)CN + ClCl → CCCl + CC(Cl)CN
Broken: C-C in CCC(C)CN 364.4, Cl-Cl in ClCl 242.0
Formed: C-Cl in CCCl 354.2, C-Cl in CC(Cl)CN 363.3
ΔH = 606.4 - 717.5 = -111.1 kJ/mol